Conformers (computed, isolated molecules, atoms numbered as in the SMILES, hydrogens last, ±0.4 kJ/mol):

C=C[C@@](N)(O)CS:

conformer  shape                                                                                        ΔE (kJ/mol)
1          C1-C2-C3-N4 -121°; C2-C3-N4-H11 174°; C2-C3-O5-H13 79°; C2-C3-C6-S7 -72°; C3-C6-S7-H16 64°   0.00
2          C1-C2-C3-N4 21°; C2-C3-N4-H11 178°; C2-C3-O5-H13 170°; C2-C3-C6-S7 -173°; C3-C6-S7-H16 -80°  1.79
3          C1-C2-C3-N4 -128°; C2-C3-N4-H11 -36°; C2-C3-O5-H13 -85°; C2-C3-C6-S7 173°; C3-C6-S7-H16 60°  4.29
4          C1-C2-C3-N4 22°; C2-C3-N4-H11 175°; C2-C3-O5-H13 73°; C2-C3-C6-S7 -66°; C3-C6-S7-H16 73°     5.98
5          C1-C2-C3-N4 19°; C2-C3-N4-H11 -79°; C2-C3-O5-H13 -161°; C2-C3-C6-S7 70°; C3-C6-S7-H16 -62°   6.04

C=C[C@@](N)(O)Cc1ccc(C#N)cc1:

conformer  shape                                                                                        ΔE (kJ/mol)
1          C1-C2-C3-N4 -117°; C2-C3-N4-H18 59°; C2-C3-O5-H20 64°; C2-C3-C6-C7 -68°; C3-C6-C7-C8 90°     0.00
2          C1-C2-C3-N4 21°; C2-C3-N4-H18 62°; C2-C3-O5-H20 -179°; C2-C3-C6-C7 -176°; C3-C6-C7-C8 86°    0.21
3          C1-C2-C3-N4 -114°; C2-C3-N4-H18 59°; C2-C3-O5-H20 55°; C2-C3-C6-C7 172°; C3-C6-C7-C8 -95°    3.37
4          C1-C2-C3-N4 15°; C2-C3-N4-H18 52°; C2-C3-O5-H20 -57°; C2-C3-C6-C7 58°; C3-C6-C7-C8 83°       3.64
5          C1-C2-C3-N4 -119°; C2-C3-N4-H18 -69°; C2-C3-O5-H20 -163°; C2-C3-C6-C7 62°; C3-C6-C7-C8 -89°  3.77